# Effects of one substituent, computed (isolated molecules, 298.15 K, machine-learned potential, ±0.02 eV)

## Bond dissociation enthalpy

substituent	molecule	product	bond dissociation enthalpy (eV)
trimethylsilyl	COCCC(Cl)[Si](C)(C)C	COC[CH]C(Cl)[Si](C)(C)C + [H]	4.265
H	COCCCCl	COC[CH]CCl + [H]	4.319
ethyl	CCC(Cl)CCOC	CCC(Cl)[CH]COC + [H]	4.321
vinyl	C=CC(Cl)CCOC	C=CC(Cl)[CH]COC + [H]	4.326
2-hydroxyethyl	COCCC(Cl)CCO	COC[CH]C(Cl)CCO + [H]	4.330
4-nitrophenyl	COCCC(Cl)c1ccc([N+](=O)[O-])cc1	COC[CH]C(Cl)c1ccc([N+](=O)[O-])cc1 + [H]	4.340

substituent	molecule	product	bond dissociation enthalpy (eV)
ethynyl	C#CCC(=O)N(C)CC#C	C#C[CH]N(C)C(=O)CC#C + [H]	3.556
vinyl	C#CCC(=O)N(C)CC=C	C#CCC(=O)N(C)[CH]C=C + [H]	3.598
formyl	C#CCC(=O)N(C)CC=O	C#CCC(=O)N(C)[CH]C=O + [H]	3.627
cyano	C#CCC(=O)N(C)CC#N	C#CCC(=O)N(C)[CH]C#N + [H]	3.666
phenyl	C#CCC(=O)N(C)Cc1ccccc1	C#CCC(=O)N(C)[CH]c1ccccc1 + [H]	3.700
carboxy	C#CCC(=O)N(C)CC(=O)O	C#CCC(=O)N(C)[CH]C(=O)O + [H]	3.769
methoxycarbonyl	C#CCC(=O)N(C)CC(=O)OC	C#CCC(=O)N(C)[CH]C(=O)OC + [H]	3.801
dimethylamino	C#CCC(=O)N(C)CN(C)C	C#CCC(=O)N(C)[CH]N(C)C + [H]	3.956
cyclopropyl	C#CCC(=O)N(C)CC1CC1	C#CCC(=O)N(C)[CH]C1CC1 + [H]	3.989
methylthio	C#CCC(=O)N(C)CSC	C#CCC(=O)N(C)[CH]SC + [H]	4.005
mercapto	C#CCC(=O)N(C)CS	C#CCC(=O)N(C)[CH]S + [H]	4.049
carbamoyl	C#CCC(=O)N(C)CC(N)=O	C#CCC(=O)N(C)[CH]C(N)=O + [H]	4.051
nitro	C#CCC(=O)N(C)C[N+](=O)[O-]	C#CCC(=O)N(C)[CH][N+](=O)[O-] + [H]	4.070
methoxy	C#CCC(=O)N(C)COC	C#CCC(=O)N(C)[CH]OC + [H]	4.101
trifluoromethyl	C#CCC(=O)N(C)CC(F)(F)F	C#CCC(=O)N(C)[CH]C(F)(F)F + [H]	4.129
hydroxy	C#CCC(=O)N(C)CO	C#CCC(=O)N(C)[CH]O + [H]	4.133
chloro	C#CCC(=O)N(C)CCl	C#CCC(=O)N(C)[CH]Cl + [H]	4.173
bromo	C#CCC(=O)N(C)CBr	C#CCC(=O)N(C)[CH]Br + [H]	4.204
methylsulfonyl	C#CCC(=O)N(C)CS(C)(=O)=O	C#CCC(=O)N(C)[CH]S(C)(=O)=O + [H]	4.279
fluoro	C#CCC(=O)N(C)CF	C#CCC(=O)N(C)[CH]F + [H]	4.285

## Deprotonation enthalpy

substituent	molecule	product	deprotonation enthalpy (eV)
carbamoyl	CC(=O)CCc1cccc(C(N)=O)c1	CC(=O)[CH-]Cc1cccc(C(N)=O)c1	15.251
nitro	CC(=O)CCc1cccc([N+](=O)[O-])c1	CC(=O)[CH-]Cc1cccc([N+](=O)[O-])c1	15.292
acetyl	CC(=O)CCc1cccc(C(C)=O)c1	CC(=O)[CH-]Cc1cccc(C(C)=O)c1	15.379
bromo	CC(=O)CCc1cccc(Br)c1	CC(=O)[CH-]Cc1cccc(Br)c1	15.478
methylthio	CSc1cccc(CCC(C)=O)c1	CSc1cccc(C[CH-]C(C)=O)c1	15.493
chloro	CC(=O)CCc1cccc(Cl)c1	CC(=O)[CH-]Cc1cccc(Cl)c1	15.494
mercapto	CC(=O)CCc1cccc(S)c1	CC(=O)[CH-]Cc1cccc(S)c1	15.511
fluoro	CC(=O)CCc1cccc(F)c1	CC(=O)[CH-]Cc1cccc(F)c1	15.536
hydroxy	CC(=O)CCc1cccc(O)c1	CC(=O)[CH-]Cc1cccc(O)c1	15.536
ethynyl	C#Cc1cccc(CCC(C)=O)c1	C#Cc1cccc(C[CH-]C(C)=O)c1	15.537
aminomethyl	CC(=O)CCc1cccc(CN)c1	CC(=O)[CH-]Cc1cccc(CN)c1	15.542
methoxy	COc1cccc(CCC(C)=O)c1	COc1cccc(C[CH-]C(C)=O)c1	15.552
acetoxy	CC(=O)CCc1cccc(OC(C)=O)c1	CC(=O)[CH-]Cc1cccc(OC(C)=O)c1	15.575
vinyl	C=Cc1cccc(CCC(C)=O)c1	C=Cc1cccc(C[CH-]C(C)=O)c1	15.586
isopropyl	CC(=O)CCc1cccc(C(C)C)c1	CC(=O)[CH-]Cc1cccc(C(C)C)c1	15.620
dimethylamino	CC(=O)CCc1cccc(N(C)C)c1	CC(=O)[CH-]Cc1cccc(N(C)C)c1	15.648
ethyl	CCc1cccc(CCC(C)=O)c1	CCc1cccc(C[CH-]C(C)=O)c1	15.655
amino	CC(=O)CCc1cccc(N)c1	CC(=O)[CH-]Cc1cccc(N)c1	15.656
H	CC(=O)CCc1ccccc1	CC(=O)[CH-]Cc1ccccc1	15.659
methyl	CC(=O)CCc1cccc(C)c1	CC(=O)[CH-]Cc1cccc(C)c1	15.667